Computed enthalpies of isomers of C12H15NOS (isolated molecules, 298.15 K, ±0.2 kcal/mol):

isomer: relative enthalpy (kcal/mol)
C=C(CO/C=C\c1ccc(N)cc1)SC: 0.0
C=C(CO/C=C/c1ccc(N)cc1)SC: 1.1